Reaction enthalpies from bond strengths (computed, gas phase, 298.15 K, bond dissociation enthalpies in kcal/mol, ±0.5 kcal/mol):

COCC1NC1[N+](=O)[O-] + hydrogen chloride, Cl -> COCC1(Cl)NC1[N+](=O)[O-] + hydrogen, [H][H]; broken C-H in COCC1NC1[N+](=O)[O-] 104.8, Cl-H in hydrogen chloride, Cl 103.0; formed C-Cl in COCC1(Cl)NC1[N+](=O)[O-] 85.6, H-H in hydrogen, [H][H] 104.1; ΔH 207.8 - 189.7 = 18.1 kcal/mol

CS(=O)(=O)C1NC1C=O + chlorine, ClCl -> O=CC1NC1S(=O)(=O)CCl + hydrogen chloride, Cl; broken C-H in CS(=O)(=O)C1NC1C=O 104.6, Cl-Cl in chlorine, ClCl 57.8; formed C-Cl in O=CC1NC1S(=O)(=O)CCl 82.4, H-Cl in hydrogen chloride, Cl 103.0; ΔH 162.4 - 185.4 = -23.0 kcal/mol